# Electron affinities of radicals (calculated, isolated molecules, 298.15 K, from a machine-learned potential, ±2 kJ/mol)

{"radical": "[NH]C=CC=CO", "anion": "[NH-]C=CC=CO", "electron_affinity_kj_per_mol": 130.4}
{"radical": "NC=CC=C[O]", "anion": "NC=CC=C[O-]", "electron_affinity_kj_per_mol": 145.8}
{"radical": "C=C[C](c1ccc(C#N)cc1)S(C)=O", "anion": "C=C[C-](c1ccc(C#N)cc1)S(C)=O", "electron_affinity_kj_per_mol": 241.5}
{"radical": "C[N]C(=O)c1cccc(C)c1", "anion": "C[N-]C(=O)c1cccc(C)c1", "electron_affinity_kj_per_mol": 272.1}